Distorted molecules: calculated forces (eV/Å, ±0.009) and positions (Å); atoms in the order of the SMILES, hydrogens last

Cc1ccc(/C=C\C=C\Cl)cc1

Energy above the relaxed shape: 1.378 eV

atom	Fx (eV/Å)	Fy (eV/Å)	Fz (eV/Å)	x (Å)	y (Å)	z (Å)
C1	-6.962	-1.267	1.998	2.328	-2.329	2.139
C2	-3.202	-2.117	-0.489	1.374	-1.690	1.190
C3	3.031	1.433	0.844	1.611	-0.519	0.545
C4	-2.041	-0.368	-0.538	0.773	0.129	-0.318
C5	1.984	-2.346	1.406	-0.519	-0.378	-0.605
C6	-1.656	-1.116	-1.479	-1.436	0.132	-1.569
C7	-1.949	2.898	-2.182	-1.727	1.420	-1.654
C8	-0.374	0.876	-0.065	-1.229	2.533	-0.849
C9	0.074	-3.441	-0.590	-1.534	3.849	-1.108
Cl10	0.406	1.271	0.793	-1.046	5.087	-0.121
C11	-1.464	-1.704	-0.286	-0.780	-1.627	0.014
C12	1.427	3.552	-0.493	0.109	-2.334	0.848
H13	6.811	0.297	-2.328	3.190	-2.229	1.762
H14	0.178	0.528	0.679	2.244	-1.881	3.104
H15	0.604	0.248	-0.193	1.998	-3.370	2.286
H16	-1.189	-0.287	-0.455	2.619	-0.060	0.772
H17	0.483	0.957	-0.476	1.078	1.012	-0.800
H18	1.369	1.203	1.513	-2.041	-0.585	-2.265
H19	1.423	-0.824	1.477	-2.492	1.771	-2.468
H20	0.044	0.144	0.073	-0.649	2.285	0.030
H21	-0.171	0.415	-0.095	-2.095	4.076	-1.996
H22	1.574	1.030	0.355	-1.771	-2.165	-0.229
H23	-0.398	-1.379	0.534	-0.164	-3.241	1.280

Bond to hydrogen, length, relaxed length, force on H away from its neighbour:
C1–H13 0.946 1.089 7.164
C1–H14 1.067 1.090 0.822
C1–H15 1.102 1.089 -0.441
C3–H16 1.131 1.083 -1.268
C4–H17 1.051 1.081 1.162
C6–H18 1.168 1.084 -2.349
C7–H19 1.171 1.084 -2.204
C8–H20 1.082 1.082 0.050
C9–H21 1.075 1.079 0.255
C11–H22 1.154 1.083 -1.907
C12–H23 1.041 1.082 1.527

C=C[C@H]1N[C@@H]1C=O

Energy above the relaxed shape: 0.567 eV

atom	Fx (eV/Å)	Fy (eV/Å)	Fz (eV/Å)	x (Å)	y (Å)	z (Å)
C1	0.003	0.012	0.005	-1.824	-0.709	-1.642
C2	-0.017	-0.007	0.017	-1.373	-0.544	-0.399
C3	0.079	0.115	-0.074	-0.220	0.307	-0.066
N4	1.817	3.760	0.017	-0.199	0.896	1.269
C5	0.069	0.176	-0.015	0.779	-0.145	0.965
C6	0.001	0.022	-0.028	2.177	0.281	0.723
O7	0.026	-0.026	0.011	2.479	1.435	0.517
H8	-0.004	-0.003	0.002	-1.356	-0.207	-2.478
H9	0.004	0.000	-0.003	-2.672	-1.343	-1.851
H10	-0.001	0.001	-0.003	-1.851	-1.040	0.437
H11	0.002	-0.031	-0.026	0.197	0.898	-0.873
H12	-1.991	-4.042	0.072	0.392	1.963	1.211
H13	-0.003	0.017	0.025	0.629	-1.100	1.451
H14	0.013	0.006	-0.003	2.940	-0.512	0.727

Bond to hydrogen, length, relaxed length, force on H away from its neighbour:
C1–H8 1.082 1.082 -0.005
C1–H9 1.079 1.079 -0.003
C2–H10 1.083 1.083 -0.002
C3–H11 1.084 1.084 0.003
N4–H12 1.221 1.017 -4.499
C5–H13 1.082 1.082 -0.003
C6–H14 1.100 1.100 0.005

C=C[C@H]([SiH3])S/C=C\Br

Energy above the relaxed shape: 4.150 eV

atom	Fx (eV/Å)	Fy (eV/Å)	Fz (eV/Å)	x (Å)	y (Å)	z (Å)
C1	-0.679	-5.966	-0.592	1.207	0.336	-1.929
C2	1.846	2.235	-5.524	0.956	-0.291	-0.691
C3	-0.947	-7.799	1.247	0.578	0.458	0.474
Si4	5.725	-4.383	-0.948	1.839	0.360	1.675
S5	-1.897	-0.590	1.146	-0.877	-0.285	1.109
C6	4.442	1.418	0.844	-2.058	-0.240	-0.216
C7	-5.245	-1.771	-1.216	-3.314	-0.289	-0.044
Br8	-0.248	0.003	0.776	-4.093	-0.882	1.535
H9	0.041	1.667	-0.314	0.814	1.257	-2.218
H10	-0.334	3.236	3.321	1.376	-0.579	-2.963
H11	0.260	-2.105	1.086	1.107	-1.305	-0.819
H12	-1.375	9.222	-2.683	0.507	1.310	0.140
H13	-0.979	0.299	0.019	3.198	0.842	1.187
H14	-1.109	1.683	3.957	1.674	0.656	2.942
H15	-1.150	2.085	-0.779	2.374	-1.256	1.979
H16	0.416	0.001	-1.353	-1.644	0.123	-1.110
H17	1.233	0.763	1.012	-4.064	-0.419	-0.885

Bond to hydrogen, length, relaxed length, force on H away from its neighbour:
C1–H9 1.042 1.082 1.545
C1–H10 1.391 1.081 -4.638
C2–H11 1.033 1.085 1.969
C3–H12 0.918 1.093 9.643
Si4–H13 1.522 1.474 -0.785
Si4–H14 1.312 1.474 4.342
Si4–H15 1.729 1.475 -2.441
C6–H16 1.050 1.084 1.316
C7–H17 1.134 1.077 -1.653

CC#C/C=N\OC(=O)CSC

Energy above the relaxed shape: 3.917 eV

atom	Fx (eV/Å)	Fy (eV/Å)	Fz (eV/Å)	x (Å)	y (Å)	z (Å)
C1	2.262	2.648	-5.237	-1.258	-1.028	4.167
C2	0.910	-2.580	1.522	-1.742	-0.630	2.710
C3	-1.220	1.140	-1.368	-2.063	-0.793	1.545
C4	7.001	1.577	3.697	-2.614	-0.620	0.167
N5	0.200	1.236	-1.559	-1.951	-0.135	-0.803
O6	-10.419	-7.443	13.190	-0.580	0.522	-0.475
C7	8.684	5.321	-9.333	-0.030	0.909	-1.388
O8	-1.546	0.051	-3.632	-0.307	1.067	-2.520
C9	3.439	-0.045	3.494	1.326	1.301	-0.941
S10	-1.494	0.760	-1.923	2.598	-0.085	-1.142
C11	4.656	2.624	3.111	2.642	-0.096	-3.083
H12	-0.134	-0.398	0.984	-0.517	-0.233	4.297
H13	0.389	-0.978	-0.456	-0.838	-1.989	4.276
H14	-3.312	0.599	3.015	-2.095	-0.920	4.679
H15	-4.527	-1.827	-1.250	-3.503	-0.949	-0.066
H16	-0.284	0.259	-0.226	1.756	2.144	-1.460
H17	-0.373	-0.285	-2.732	1.410	1.492	0.248
H18	-0.340	-2.491	0.413	3.025	0.990	-3.363
H19	-3.728	-0.821	-1.327	1.771	-0.209	-3.549
H20	-0.167	0.655	-0.384	3.352	-0.920	-3.249

Bond to hydrogen, length, relaxed length, force on H away from its neighbour:
C1–H12 1.095 1.088 -0.263
C1–H13 1.054 1.087 0.999
C1–H14 0.987 1.088 4.438
C4–H15 0.976 1.082 5.037
C9–H16 1.079 1.088 0.198
C9–H17 1.207 1.087 -2.762
C11–H18 1.185 1.087 -2.490
C11–H19 0.994 1.086 3.981
C11–H20 1.100 1.087 -0.540

CO/C(CC(F)F)=N/CC1CC1

Energy above the relaxed shape: 0.341 eV

atom	Fx (eV/Å)	Fy (eV/Å)	Fz (eV/Å)	x (Å)	y (Å)	z (Å)
C1	0.910	-1.170	0.944	0.940	0.460	-2.604
O2	-0.346	0.726	0.433	0.746	-0.878	-2.040
C3	1.631	-1.456	-1.861	0.130	-0.898	-0.792
C4	-1.906	-0.057	-1.314	0.103	-2.324	-0.315
C5	-0.771	-0.324	-0.309	1.427	-2.850	0.089
F6	0.009	-0.620	0.123	1.294	-4.127	0.495
F7	0.505	0.910	1.538	1.911	-2.155	1.103
N8	-0.911	1.554	1.083	-0.241	0.144	-0.247
C9	-0.616	0.036	0.678	-0.859	0.083	1.070
C10	-0.120	-1.714	-0.493	-1.130	1.473	1.652
C11	1.579	1.264	-0.765	-0.185	2.538	1.372
C12	-0.264	0.468	0.582	-1.551	2.567	0.726
H13	-0.225	0.046	0.220	1.436	0.299	-3.564
H14	-0.698	0.416	-0.256	-0.001	0.947	-2.680
H15	-0.160	-0.065	-0.337	1.580	1.026	-1.914
H16	0.750	0.298	0.703	-0.336	-2.915	-1.164
H17	0.075	-0.039	0.471	-0.621	-2.425	0.481
H18	0.940	-0.209	-1.241	2.142	-2.791	-0.677
H19	0.034	0.123	-0.201	-0.239	-0.477	1.784
H20	0.394	0.059	-0.261	-1.837	-0.436	1.041
H21	-0.124	0.048	-0.073	-1.549	1.435	2.649
H22	-0.989	-0.013	0.819	0.686	2.368	0.689
H23	0.079	0.049	-0.126	-0.003	3.245	2.170
H24	-0.063	-0.113	-0.144	-1.582	2.349	-0.325
H25	0.286	-0.217	-0.210	-2.281	3.287	1.098

Bond to hydrogen, length, relaxed length, force on H away from its neighbour:
C1–H13 1.092 1.086 -0.302
C1–H14 1.062 1.088 0.827
C1–H15 1.098 1.087 -0.338
C4–H16 1.124 1.088 -0.981
C4–H17 1.081 1.086 0.300
C5–H18 1.050 1.088 1.534
C9–H19 1.099 1.094 -0.174
C9–H20 1.108 1.095 -0.369
C10–H21 1.082 1.082 -0.021
C11–H22 1.120 1.079 -1.267
C11–H23 1.082 1.079 -0.048
C12–H24 1.074 1.079 0.166
C12–H25 1.091 1.080 -0.406

C/C=C/C=C/C=C\c1ccc([N+](=O)[O-])cc1

Energy above the relaxed shape: 0.276 eV

atom	Fx (eV/Å)	Fy (eV/Å)	Fz (eV/Å)	x (Å)	y (Å)	z (Å)
C1	0.011	-0.031	-0.001	0.646	-4.638	-3.273
C2	-0.056	-0.002	-0.023	1.439	-3.708	-2.417
C3	0.119	-0.095	-0.051	0.919	-2.688	-1.717
C4	-1.626	1.179	0.639	1.710	-1.803	-0.892
C5	6.536	-1.587	-0.106	1.112	-0.764	-0.183
C6	-1.371	-0.149	-0.396	2.014	0.064	0.663
C7	0.185	0.023	0.062	1.618	1.137	1.379
C8	0.020	-0.008	0.026	0.282	1.746	1.396
C9	-0.016	0.013	-0.001	-0.491	1.895	0.239
C10	0.004	-0.009	-0.006	-1.748	2.480	0.291
C11	-0.009	-0.001	0.000	-2.225	2.923	1.515
N12	-0.008	0.004	-0.041	-3.556	3.536	1.578
O13	0.021	-0.004	0.024	-4.200	3.603	0.540
O14	-0.007	0.005	0.020	-3.942	3.942	2.664
C15	0.004	0.003	0.016	-1.480	2.816	2.679
C16	-0.023	0.014	0.005	-0.224	2.234	2.607
H17	0.008	0.004	0.003	-0.411	-4.377	-3.265
H18	-0.005	0.011	-0.007	0.748	-5.668	-2.927
H19	-0.006	0.001	-0.005	0.998	-4.615	-4.305
H20	0.027	-0.008	0.002	2.509	-3.877	-2.364
H21	0.018	-0.009	-0.002	-0.150	-2.503	-1.759
H22	-0.073	0.192	0.137	2.779	-1.987	-0.853
H23	-3.633	0.581	-0.122	0.129	-0.601	-0.215
H24	-0.120	-0.150	-0.152	3.050	-0.238	0.762
H25	-0.015	0.027	0.003	2.344	1.592	2.043
H26	0.004	0.002	-0.009	-0.093	1.578	-0.713
H27	-0.001	-0.001	0.000	-2.351	2.607	-0.594
H28	0.003	-0.003	-0.016	-1.884	3.184	3.609
H29	0.003	-0.002	-0.001	0.372	2.143	3.505

Bond to hydrogen, length, relaxed length, force on H away from its neighbour:
C1–H17 1.089 1.089 -0.007
C1–H18 1.091 1.091 -0.013
C1–H19 1.091 1.091 0.003
C2–H20 1.085 1.085 0.028
C3–H21 1.086 1.086 -0.019
C4–H22 1.085 1.085 -0.100
C5–H23 0.997 1.082 3.681
C6–H24 1.084 1.084 -0.087
C7–H25 1.084 1.084 0.003
C9–H26 1.079 1.079 0.009
C10–H27 1.078 1.078 0.000
C15–H28 1.079 1.079 -0.016
C16–H29 1.082 1.082 0.001